Vibrations of C=CCC(=O)C(=O)Cc1ccc([N+](=O)[O-])cc1, C12H11NO4 (calculated, isolated molecules, harmonic)

Frequencies (harmonic, cm-1): 16, 26, 39, 55, 62, 68, 76, 122, 181, 191, 246, 286, 317, 353, 383, 416, 419, 434, 504, 527, 529, 551, 605, 640, 651, 694, 726, 771, 781, 841, 853, 872, 878, 920, 940, 954, 962, 987, 999, 1017, 1032, 1037, 1108, 1127, 1133, 1176, 1199, 1220, 1240, 1283, 1296, 1321, 1328, 1336, 1347, 1386, 1449, 1450, 1472, 1476, 1534, 1586, 1647, 1655, 1684, 1762, 1766, 3079, 3082, 3142, 3146, 3148, 3167, 3189, 3197, 3234, 3235, 3241
Zero-point energy: 555 kJ/mol
Entropy at 298.15 K (vibrations below 60 cm^-1 counted as 60): 541.5 J/(mol K)
Rotational constants (GHz): 0.857, 0.280, 0.268